Geometry, calculated (gas phase, Å, at the energy minimum)

25
C10H14O
H -2.1546 3.8224 -1.6591
H -1.5627 -0.7079 1.3023
C -1.1930 2.7090 -0.1519
H -0.6231 4.5753 -0.9493
H 1.4948 0.0357 0.3533
C -1.3282 3.7569 -0.9630
H 1.3922 -3.0512 0.5962
C 1.0442 -2.0956 0.2284
C 1.7637 -0.9246 0.7801
O 1.9199 -0.8953 2.2046
H -1.0420 0.2366 -1.5528
H -0.3527 2.6678 0.5335
H 3.7655 -0.2158 1.3924
H 0.6004 -2.9300 -1.7901
C -2.1211 1.5292 -0.1258
C -1.4110 0.2705 -0.5327
H 0.7294 -1.1162 -1.7306
H -0.9824 -2.9091 0.1221
C 0.5452 -2.0344 -1.1914
C 3.0849 -1.0575 1.3892
H -2.9599 1.7222 -0.7980
H -2.5253 1.3997 0.8804
C -0.4401 -1.9906 -0.0625
H 3.5418 -2.0382 1.4398
C -1.1858 -0.7587 0.2847

Structure: C=CC/C=C/[C@H]1C[C@H]1[C@@H]1CO1

25
C10H14O
H -1.7973 3.0357 -1.3964
H -0.4658 -0.6411 2.3527
H 1.5075 0.3064 3.6084
C -0.3632 1.4148 -1.0046
C 0.1713 -0.9645 1.5403
C -2.2249 1.4722 -2.7083
O 1.4582 1.1460 1.6556
C 0.0860 -2.4102 1.1334
C -1.5239 2.0401 -1.7280
H -1.6084 -1.2860 0.2991
H -0.6378 1.2431 0.0372
H 0.4701 -1.9069 -1.6291
H 2.1595 -0.6106 0.7089
H 0.9972 -2.8676 0.7713
H -3.0525 1.9900 -3.1708
C 0.1324 0.1500 -1.6292
H 3.1338 0.4494 2.7666
H 0.5667 0.2408 -2.6190
C 0.0736 -1.0637 -1.0740
C -0.5288 -1.3583 0.2563
C 1.4829 -0.2786 1.4889
C 2.0603 0.3446 2.6777
H 0.4547 2.1401 -0.9702
H -1.9934 0.4783 -3.0671
H -0.5583 -3.0640 1.7005

Structure: C=CC/C=C\[C@H]1C[C@H]1[C@@H]1CO1

26
C10H16
H 4.0765 1.4702 -0.2318
C 3.4557 0.6282 -0.5112
H -2.9510 1.4212 2.1199
H 1.7375 1.7617 -1.2438
C -3.4342 0.5451 1.6899
H -4.4999 0.7519 1.5888
C -3.5520 -1.0120 -0.2725
C 4.0846 -0.3044 -1.5201
H 3.4170 -0.7712 -2.2287
H -0.6327 1.3968 -0.7845
H -3.4533 -1.8862 0.3735
H -1.0985 -0.9405 1.1298
C 1.0320 0.2557 0.0191
H -4.6151 -0.7994 -0.3875
H -3.3185 -0.2829 2.3916
C -1.3613 -0.1088 0.4788
H 4.8505 -0.7522 0.5198
H 1.2827 -0.5686 0.6785
C -2.8225 0.1843 0.3373
H 3.2254 -1.4792 0.1510
C 3.9546 -0.7182 -0.0804
H 5.0650 -0.0590 -1.8985
C 2.0105 0.9285 -0.6023
H -2.9319 1.0390 -0.3354
C -0.3787 0.5661 -0.1322
H -3.1423 -1.2662 -1.2489

Structure: CC(C)/C=C/C=C/C1CC1

26
C8H8F5N3O2
C 0.5203 -0.3175 -0.2620
C 1.2669 1.9018 -0.7845
F -0.6785 3.0307 -1.4897
F -0.6998 -4.1806 -1.8645
H 1.3457 1.4411 -1.7651
O 1.1070 -2.1680 -1.1943
C 0.9111 1.1980 1.5294
C 0.5380 3.2126 -0.9717
H -3.0522 0.2688 1.4383
H -1.6484 0.8873 0.6058
C -1.7433 -1.1511 0.8399
H 1.9658 0.9509 1.6805
H -1.5089 -3.8751 -0.0559
F 0.3792 3.8830 0.1778
H 2.2775 2.1182 -0.4304
F 0.3300 -4.6584 -0.0010
H 0.7331 2.2255 1.8293
N 0.5287 1.0309 0.1177
H 0.3007 0.5446 2.1464
C -0.0131 -2.4150 -0.5119
N 1.4527 -0.8320 -1.0225
F 1.2227 4.0007 -1.8028
N -2.1382 0.1259 1.0480
C -0.5560 -3.8077 -0.5713
C -0.4618 -1.2914 0.1061
O -2.3793 -2.1230 1.2083

Structure: CN(CC(F)(F)F)c1noc(C(F)F)c1C(N)=O

15
C3H5BN2O4
N -0.4719 -1.6444 -2.7870
N 0.1278 0.1245 0.1206
H -0.1988 2.6161 -1.6156
O -0.9783 2.1070 0.4423
C 0.9415 -0.6477 -0.8119
H 1.7346 -0.0324 -1.2271
H -0.1303 -2.0527 2.4810
B -0.2819 -0.4609 1.4006
O 0.1771 -1.7202 1.6365
O 0.1604 1.7368 -1.4517
H -1.2818 1.0736 1.9444
O -1.0486 0.1976 2.2883
C -0.2870 1.3769 -0.2393
H 1.3871 -1.4707 -0.2623
C 0.1502 -1.2036 -1.9189

Structure: N#CCN(B(O)O)C(=O)O

27
C13H9N3OS
H 1.9797 -3.2137 -0.2862
N -2.8475 2.0801 -2.0419
O -0.7416 -3.0200 1.0192
H -0.9231 4.6559 -1.6719
H 1.0303 -2.4140 2.6182
C 3.1144 -0.4322 1.1444
C -2.7484 -0.1350 -1.1832
C -0.3022 -1.8898 1.0753
H 0.7839 -0.6704 2.4879
C -1.0115 1.4734 -0.5593
N 4.1262 -0.4792 0.2995
S 3.9483 -1.7968 -0.6634
C -1.2343 3.6354 -1.5060
H 3.0763 0.3783 1.8611
H -2.5213 -2.0940 -0.3617
C -0.3909 0.4688 0.2233
C 2.1471 -1.4654 1.0496
C 0.9239 -1.5883 1.9170
C -2.1957 1.1690 -1.2635
H -3.6565 -0.3357 -1.7328
H 0.3792 3.1019 -0.2030
H 0.5240 0.7136 0.7457
C -0.9352 -0.7905 0.2842
C 2.5019 -2.3286 0.0422
C -2.1281 -1.0905 -0.4317
C -0.5248 2.7818 -0.7031
N -2.3741 3.2859 -2.1601

Structure: O=C(Cc1cnsc1)c1ccc2nnccc2c1